**Calculated reaction thermochemistry (gas phase, 298.15 K, machine-learned potential, ±0.7 kcal/mol)**

reaction: type, heat of reaction (kcal/mol)
- CS(=O)COC(=O)Cc1ccc(Cl)cc1 + ClCl ⇌ CS(=O)COC(=O)Cc1ccc(Cl)c(Cl)c1 + Cl: chlorination of the aromatic ring, -25.9
- CS(=O)COC(=O)Cc1ccc(Cl)cc1 + O ⇌ CS(=O)CO + O=C(O)Cc1ccc(Cl)cc1: hydrolysis of the C(=O)-O bond, 0.3
- CSCC(=O)OCCO + C ⇌ CCOC(=O)CSC + CO: exchange of groups with methane, 5.6
- CSCC(=O)OCCO + C ⇌ CC(=O)OCCO + CSC: exchange of groups with methane, 1.7